Heats of reaction, computed (gas phase, 298.15 K, from a machine-learned potential, ±0.7 kcal/mol)

reaction	heat of reaction (kcal/mol)	Gibbs energy of reaction (kcal/mol)
NC1CCN([N+](=O)[O-])C(=O)C1 + chlorine, ClCl = NC1CCN([N+](=O)[O-])C(=O)C1Cl + hydrogen chloride, Cl	-25.9	-25.3
1-vinylnaphthalene, C=Cc1cccc2ccccc12 + bromine, BrBr = BrCC(Br)c1cccc2ccccc12	-25.8	-14.1
O=C(O)c1cccc(S(=O)(=O)NCS)c1 + chlorine, ClCl = O=C(O)c1cc(Cl)cc(S(=O)(=O)NCS)c1 + hydrogen chloride, Cl	-27.6	-27.0
NC(C=O)C(=O)NCCO + methane, C = CC(N)C=O + O=CNCCO	11.5	8.4
O=[N+]([O-])C1OC(F)CC1C(F)(F)[N+](=O)[O-] + methane, C = CC1CC(F)OC1[N+](=O)[O-] + O=[N+]([O-])C(F)F	2.9	-0.1
C=CCC(=O)N(C)CC1CC1 + water, O = CC(O)CC(=O)N(C)CC1CC1	-16.6	-4.8
COc1nc(SC)c[nH]1 + chlorine, ClCl = COc1nc(SCCl)c[nH]1 + hydrogen chloride, Cl	-28.0	-27.0
CSCNC(=O)NCCO + methane, C = ethanol, CCO + CNC(=O)NCSC	6.6	3.4
N#Cc1ncncc1S(N)(=O)=O + water, O = NC(=O)c1ncncc1S(N)(=O)=O	-26.0	-13.7
CC(C)(C)c1coc(N)n1 + methane, C = ethane, CC + CC(C)c1coc(N)n1	5.3	4.0
COC(=O)CC(C)(C)N(C)C + water, O = CN(C)C(C)(C)CC(=O)O + methanol, CO	2.2	1.5